Computed proton affinities (isolated molecules, 298.15 K, ±0.03 eV):

**CCCS(=O)(=O)C1CC1**

ion formed,atom,proton affinity (eV)
CCCS(=O)(=[OH+])C1CC1,O,8.672

**CCCSc1ccnc(CCC(F)F)n1**

ion formed,atom,proton affinity (eV)
CCCSc1cc[nH+]c(CCC(F)F)n1,N,9.834
CCCSc1ccnc(CCC(F)F)[nH+]1,N,9.711
CCC[SH+]c1ccnc(CCC(F)F)n1,S,8.565

**CCCSc1nnc(S)c(C(NS(=O)(=O)c2conn2)C(C)=O)n1**

ion formed,atom,proton affinity (eV)
CCCSc1nc(C(NS(=O)(=O)c2conn2)C(C)=O)c(S)n[nH+]1,N,9.540
CCCSc1n[nH+]c(S)c(C(NS(=O)(=O)c2conn2)C(C)=O)n1,N,9.433
CCCSc1nnc(S)c(C(NS(=O)(=O)c2conn2)C(C)=O)[nH+]1,N,9.064
CCCSc1nnc(S)c(C(NS(=O)(=O)c2con[nH+]2)C(C)=O)n1,N,8.794
CCC[SH+]c1nnc(S)c(C(NS(=O)(=O)c2conn2)C(C)=O)n1,S,8.559
CCCSc1nnc(S)c(C(NS(=O)(=O)c2conn2)C(C)=[OH+])n1,O,8.397
CCCSc1nnc(S)c(C(NS(=O)(=[OH+])c2conn2)C(C)=O)n1,O,8.250
CCCSc1nnc([SH2+])c(C(NS(=O)(=O)c2conn2)C(C)=O)n1,S,8.188
CCCSc1nnc(S)c(C(NS(=O)(=O)c2co[nH+]n2)C(C)=O)n1,N,8.086

**CCCSc1snc(F)c1SP(C)CBr**

ion formed,atom,proton affinity (eV)
CCCSc1snc(F)c1S[PH+](C)CBr,P,9.290
CCCSc1s[nH+]c(F)c1SP(C)CBr,N,9.101
CCC[SH+]c1snc(F)c1SP(C)CBr,S,8.599
CCCSc1snc(F)c1[SH+]P(C)CBr,S,8.520

**CCC[Si](C)(C)CCn1nccn1**

ion formed,atom,proton affinity (eV)
CCC[Si](C)(C)CCn1ncc[nH+]1,N,9.140

**CCC[Si](C)(CCO)CNc1cc(S(C)(=O)=O)[nH]c1Cl**

ion formed,atom,proton affinity (eV)
CCC[Si](C)(CCO)C[NH2+]c1cc(S(C)(=O)=O)[nH]c1Cl,N,10.051
CCC[Si](C)(CCO)CNc1cc(S(C)(=O)=[OH+])[nH]c1Cl,O,9.263

**CCC[Si](C)(c1nnno1)C(C=Nc1ncc(NO)s1)C(F)F**

ion formed,atom,proton affinity (eV)
CCC[Si](C)(c1nnno1)C(C=Nc1[nH+]cc(NO)s1)C(F)F,N,10.082
CCC[Si](C)(c1nnno1)C(C=[NH+]c1ncc(NO)s1)C(F)F,N,9.635
CCC[Si](C)(c1[nH+]nno1)C(C=Nc1ncc(NO)s1)C(F)F,N,9.632
CCC[Si](C)(c1nnno1)C(C=Nc1ncc([NH2+]O)s1)C(F)F,N,8.960

**CCCc1c(C)ccc(B(O)O)c1C(C)(O)C(N)=O**

ion formed,atom,proton affinity (eV)
CCCc1c(C)ccc(B(O)O)c1C(C)(O)C(N)=[OH+],O,9.162
CCCc1c(C)ccc(B(O)[OH2+])c1C(C)(O)C(N)=O,O,8.548